Bond lengths and angles, calculated (gas phase, atoms numbered as in the SMILES, hydrogens last):

O=S(=O)(NCO)[C@@]1(/N=C/c2ncno2)CCCN1

bond	length (Å)
O1=S2	1.430
S2=O3	1.437
S2-N4	1.630
N4-C5	1.461
C5-O6	1.399
S2-C7	1.822
C7-N8	1.454
N8=C9	1.269
C9-C10	1.461
C10:N11	1.299
N11:C12	1.371
C12:N13	1.302
N13:O14	1.396
C7-C15	1.540
C15-C16	1.530
C16-C17	1.520
C17-N18	1.465
N18-C7	1.440
O14:C10	1.335

angle	value (degrees)
O1-S2-O3	120.3
O1-S2-N4	107.3
O1-S2-C7	107.4
O3-S2-N4	109.9
O3-S2-C7	105.6
N4-S2-C7	105.3
S2-N4-C5	118.2
N4-C5-O6	113.6
S2-C7-N8	104.2
S2-C7-C15	110.9
S2-C7-N18	108.5
N8-C7-C15	111.1
N8-C7-N18	116.4
C15-C7-N18	105.8

O=S(=O)(NCOc1ccccc1)c1cnns1

bond	length (Å)
O1=S2	1.421
S2=O3	1.421
S2-N4	1.628
N4-C5	1.442
C5-O6	1.412
O6-C7	1.371
C7:C8	1.393
C8:C9	1.386
C9:C10	1.393
C10:C11	1.387
C11:C12	1.394
S2-C13	1.754
C13:C14	1.370
C14:N15	1.361
N15:N16	1.290
N16:S17	1.678
C12:C7	1.392
S17:C13	1.689

angle	value (degrees)
O1-S2-O3	123.5
O1-S2-N4	105.9
O1-S2-C13	106.6
O3-S2-N4	107.0
O3-S2-C13	106.4
N4-S2-C13	106.4
S2-N4-C5	121.1
N4-C5-O6	114.6
C5-O6-C7	117.6
O6-C7-C8	115.5
O6-C7-C12	124.3
C8-C7-C12	120.2
C7-C8-C9	119.8
C8-C9-C10	120.5